## Calculated conformers of CCOC(/C=C(/F)c1ccno1)=N/O (gas phase, atoms numbered as in the SMILES, hydrogens last, from a machine-learned potential, ±0.1 kcal/mol)

| conformer | shape | energy above the lowest (kcal/mol) |
| --- | --- | --- |
| 1 | C1-C2-O3-C4 -172°; C2-O3-C4-C5 170°; O3-C4-C5-C6 -36°; C5-C6-C8-C9 157°; C4-N13-O14-H23 177° | 0.00 |
| 2 | C1-C2-O3-C4 -77°; C2-O3-C4-C5 174°; O3-C4-C5-C6 -39°; C5-C6-C8-C9 158°; C4-N13-O14-H23 177° | 0.81 |
| 3 | C1-C2-O3-C4 86°; C2-O3-C4-C5 171°; O3-C4-C5-C6 -34°; C5-C6-C8-C9 156°; C4-N13-O14-H23 177° | 1.35 |